Calculated molecules in contact (isolated molecules, best geometry found, against the relaxed molecules far apart, ±0.1 kcal/mol)

pair: binding energy (kcal/mol)
OCO[SiH3] with formaldehyde (C=O): 7.3

14
OCO[SiH3] and C=O, binding energy 7.3 kcal/mol
O -0.973 -1.243 -0.664
C -1.020 0.078 -1.089
O -0.529 0.971 -0.105
Si -1.059 0.827 1.450
H -0.045 -1.518 -0.674
H -0.416 0.244 -1.981
H -2.066 0.303 -1.294
H -2.512 0.573 1.477
H -0.357 -0.244 2.181
H -0.747 2.117 2.087
C 2.439 -0.510 -0.340
O 1.873 -1.514 -0.708
H 3.535 -0.476 -0.278
H 1.878 0.392 -0.064